## Electron affinities of radicals, computed (isolated molecules, 298.15 K, ±0.02 eV)

radical,anion,electron affinity (eV)
[C]#Cc1nc(C#N)cs1,[C-]#Cc1nc(C#N)cs1,4.077
[C]#Cc1nc(C(C)(C)C)cs1,[C-]#Cc1nc(C(C)(C)C)cs1,3.513
[C]#Cc1nc(C(C)=O)cs1,[C-]#Cc1nc(C(C)=O)cs1,3.833
C#Cc1nc(C([CH2])=O)cs1,C#Cc1nc(C([CH2-])=O)cs1,2.200